Geometry (computed, gas phase, Å, at the energy minimum)

18
C6H6ClF3O2
C 0.04 1.43 -0.39
C -0.30 -0.98 -0.33
H -0.42 1.56 0.58
C 0.18 0.25 -0.99
C -0.43 -3.31 1.29
Cl -1.69 -1.66 -1.29
H 1.55 -3.51 0.58
C 0.63 -2.96 0.57
H -0.71 -0.80 0.67
F 0.79 4.71 -1.05
H 0.64 0.16 -1.96
C 0.30 3.72 -0.33
H -0.34 -4.17 1.93
O 0.49 2.57 -1.01
F 0.90 3.71 0.86
H -1.38 -2.80 1.25
F -1.00 3.95 -0.10
O 0.75 -1.89 -0.28
SMILES: C=CO[C@H](Cl)/C=C/OC(F)(F)F

18
C6H6ClF3O2
F 0.70 -3.90 0.90
H -1.32 -2.37 1.07
H 1.27 3.93 -1.22
H -0.83 3.71 -0.04
F 2.40 -2.66 1.37
C -1.33 -0.56 -0.03
C -0.34 2.86 -0.50
H -2.40 -0.50 -0.08
Cl -0.70 0.32 -2.48
O -1.09 1.74 -0.29
H 0.51 0.47 -0.48
H 1.28 2.13 -1.67
C -0.56 0.53 -0.69
C -0.76 -1.58 0.60
F 0.67 -2.67 2.66
C 0.80 2.96 -1.17
O 0.61 -1.69 0.67
C 1.09 -2.72 1.39
SMILES: C=CO[C@H](Cl)/C=C\OC(F)(F)F

22
C7H12ClOP
P -1.06 2.33 0.26
H 0.43 3.12 -1.50
O 0.73 -1.85 -0.06
H -0.93 2.22 -2.20
C 2.47 -3.50 0.27
C 1.48 -2.93 -0.42
H 0.67 0.77 1.99
H -1.16 3.88 -1.61
H 2.97 -4.35 -0.17
C -0.64 2.94 -1.43
H -3.21 1.36 0.83
H -0.53 0.06 -0.74
C -0.33 0.67 0.14
H 2.77 -3.19 1.26
H 1.16 -3.30 -1.38
Cl 0.57 -2.05 2.58
C 1.09 -1.16 1.08
C -2.81 1.88 -0.04
H 2.18 -1.10 1.16
H -2.93 1.24 -0.92
C 0.46 0.19 1.10
H -3.39 2.79 -0.19
SMILES: C=CO[C@H](Cl)/C=C/P(C)C

19
C6H9ClO2S
H 3.12 -1.78 -1.19
C -3.41 1.07 0.46
H 1.83 -2.54 1.51
H -3.37 0.48 1.37
C 1.26 -0.04 -0.51
Cl 2.79 0.93 -0.61
C 2.01 -1.97 0.62
O -1.98 2.82 -0.91
H -0.71 0.37 1.40
H -3.34 0.43 -0.43
H -4.32 1.66 0.43
H 1.26 -0.65 -1.41
C -0.76 0.98 0.51
C 0.12 0.91 -0.48
C 2.88 -2.36 -0.31
H 0.02 1.58 -1.33
H 3.39 -3.29 -0.17
O 1.25 -0.83 0.62
S -2.03 2.22 0.44
SMILES: C=CO[C@H](Cl)/C=C/[S@](C)=O

19
C6H9ClO2S
H 2.80 -0.08 -1.21
H -2.06 -1.90 1.30
Cl -2.18 0.95 1.61
C -2.52 -2.13 0.35
H -0.85 2.21 -0.75
O 1.50 -0.69 1.20
C -2.50 -1.32 -0.70
C 1.01 1.65 0.01
C -1.12 0.32 0.27
H 4.08 -0.23 0.03
H -0.55 -0.49 0.70
H -3.04 -3.07 0.26
C -0.29 1.46 -0.20
C 3.30 0.41 -0.37
H 3.72 1.37 -0.66
S 2.11 0.64 0.96
O -1.89 -0.10 -0.81
H 1.49 2.55 -0.35
H -3.00 -1.56 -1.63
SMILES: C=CO[C@H](Cl)/C=C\[S@](C)=O

19
C6H9ClO2S
C 0.67 -0.05 -0.58
H 2.28 0.05 0.87
S -1.24 -0.51 2.08
H -0.30 -0.52 -0.68
C 1.21 -0.08 0.81
Cl 0.39 1.70 -1.00
C 0.06 -0.75 -3.24
O 1.63 -0.60 -1.41
H 1.00 -0.21 2.90
C 1.24 -0.96 -2.67
H -2.72 1.21 2.71
H 2.06 -1.45 -3.17
H -0.76 -0.23 -2.76
H -1.36 1.84 1.71
O -1.84 -0.73 0.74
C -1.64 1.19 2.54
H -0.09 -1.11 -4.24
H -1.11 1.45 3.45
C 0.51 -0.22 1.93
SMILES: C=CO[C@H](Cl)/C=C\[S@@](C)=O